## Calculated tautomers (gas phase, 298.15 K, from a machine-learned potential, ±0.3 kcal/mol)

tautomer A: tautomer B | ΔH (A to B) (kcal/mol) | ΔG (A to B) (kcal/mol)
- N#CCN=C(O)O: N#CCNC(=O)O | -17.7 | -17.9
- N#CN=C(O)O: N#CNC(=O)O | -8.8 | -9.3